Conformers, computed (gas phase, atoms numbered as in the SMILES, hydrogens last, machine-learned potential, ±0.004 eV):

CC(C)COC(=O)NCS(C)(=O)=O:

{"conformer": "1", "shape": "C1-C2-C4-O5 178°; C2-C4-O5-C6 -83°; C4-O5-C6-O7 -2°; O5-C6-N8-C9 -172°; C6-N8-C9-S10 94°", "energy_above_the_lowest_ev": 0.000}
{"conformer": "2", "shape": "C1-C2-C4-O5 -58°; C2-C4-O5-C6 -82°; C4-O5-C6-O7 -3°; O5-C6-N8-C9 173°; C6-N8-C9-S10 -95°", "energy_above_the_lowest_ev": 0.004}
{"conformer": "3", "shape": "C1-C2-C4-O5 -59°; C2-C4-O5-C6 107°; C4-O5-C6-O7 6°; O5-C6-N8-C9 173°; C6-N8-C9-S10 -91°", "energy_above_the_lowest_ev": 0.008}
{"conformer": "4", "shape": "C1-C2-C4-O5 175°; C2-C4-O5-C6 180°; C4-O5-C6-O7 -1°; O5-C6-N8-C9 174°; C6-N8-C9-S10 -95°", "energy_above_the_lowest_ev": 0.013}
{"conformer": "5", "shape": "C1-C2-C4-O5 -174°; C2-C4-O5-C6 -175°; C4-O5-C6-O7 0°; O5-C6-N8-C9 174°; C6-N8-C9-S10 -94°", "energy_above_the_lowest_ev": 0.014}

C=C[C@H](Cl)OC(C)=N:

{"conformer": "1", "shape": "C1-C2-C3-Cl4 -115°; C2-C3-O5-C6 -159°; C3-O5-C6-C7 -176°", "energy_above_the_lowest_ev": 0.000}
{"conformer": "2", "shape": "C1-C2-C3-Cl4 124°; C2-C3-O5-C6 -157°; C3-O5-C6-C7 -175°", "energy_above_the_lowest_ev": 0.004}
{"conformer": "3", "shape": "C1-C2-C3-Cl4 -8°; C2-C3-O5-C6 -154°; C3-O5-C6-C7 -175°", "energy_above_the_lowest_ev": 0.035}
{"conformer": "4", "shape": "C1-C2-C3-Cl4 -124°; C2-C3-O5-C6 -94°; C3-O5-C6-C7 -179°", "energy_above_the_lowest_ev": 0.053}

O=C(OCCC(=O)N1CC[C@H]2OC[C@H]21)c1cncnc1:

{"conformer": "1", "shape": "O1-C2-O3-C4 -8°; C2-O3-C4-C5 -72°; O3-C4-C5-C6 -51°; C4-C5-C6-O7 -67°; C5-C6-N8-C9 15°", "energy_above_the_lowest_ev": 0.000}
{"conformer": "2", "shape": "O1-C2-O3-C4 1°; C2-O3-C4-C5 -78°; O3-C4-C5-C6 -174°; C4-C5-C6-O7 3°; C5-C6-N8-C9 15°", "energy_above_the_lowest_ev": 0.025}
{"conformer": "3", "shape": "O1-C2-O3-C4 1°; C2-O3-C4-C5 80°; O3-C4-C5-C6 68°; C4-C5-C6-O7 16°; C5-C6-N8-C9 12°", "energy_above_the_lowest_ev": 0.029}
{"conformer": "4", "shape": "O1-C2-O3-C4 0°; C2-O3-C4-C5 80°; O3-C4-C5-C6 -175°; C4-C5-C6-O7 -81°; C5-C6-N8-C9 -174°", "energy_above_the_lowest_ev": 0.044}
{"conformer": "5", "shape": "O1-C2-O3-C4 1°; C2-O3-C4-C5 -78°; O3-C4-C5-C6 -172°; C4-C5-C6-O7 3°; C5-C6-N8-C9 -173°", "energy_above_the_lowest_ev": 0.047}

C=C/C=C(/C#N)C(=O)C#CC:

{"conformer": "1", "shape": "C1-C2-C3-C4 180°; C3-C4-C7-O8 0°", "energy_above_the_lowest_ev": 0.000}
{"conformer": "2", "shape": "C1-C2-C3-C4 179°; C3-C4-C7-O8 177°", "energy_above_the_lowest_ev": 0.129}
{"conformer": "3", "shape": "C1-C2-C3-C4 -40°; C3-C4-C7-O8 136°", "energy_above_the_lowest_ev": 0.311}
{"conformer": "4", "shape": "C1-C2-C3-C4 -43°; C3-C4-C7-O8 -29°", "energy_above_the_lowest_ev": 0.312}